**Computed acidities (isolated molecules, 298.15 K, from a machine-learned potential, ±0.5 kcal/mol)**

**CP(CN)c1c[nH]cn1**

| ion formed | atom | deprotonation enthalpy (kcal/mol) |
| --- | --- | --- |
| CP(CN)c1c[n-]cn1 | N | 339.0 |
| CP(C[NH-])c1c[nH]cn1 | N | 386.2 |

**CC(=O)CS(=O)(=O)NCC1CC1**

| ion formed | atom | deprotonation enthalpy (kcal/mol) |
| --- | --- | --- |
| CC(=O)CS(=O)(=O)[N-]CC1CC1 | N | 340.0 |
| CC(=O)[CH-]S(=O)(=O)NCC1CC1 | C | 342.2 |
| [CH2-]C(=O)CS(=O)(=O)NCC1CC1 | C | 345.4 |

**CC1CC(N)CO1**

| ion formed | atom | deprotonation enthalpy (kcal/mol) |
| --- | --- | --- |
| CC1CC([NH-])CO1 | N | 389.7 |

**CC(C)(C)CNC(=O)CS(C)(=O)=O**

| ion formed | atom | deprotonation enthalpy (kcal/mol) |
| --- | --- | --- |
| CC(C)(C)CNC(=O)[CH-]S(C)(=O)=O | C | 343.3 |
| CC(C)(C)C[N-]C(=O)CS(C)(=O)=O | N | 344.9 |
| [CH2-]S(=O)(=O)CC(=O)NCC(C)(C)C | C | 355.1 |

**CC(C)(C)[SiH2]CS(C)(=O)=O**

| ion formed | atom | deprotonation enthalpy (kcal/mol) |
| --- | --- | --- |
| CC(C)(C)[SiH2][CH-]S(C)(=O)=O | C | 349.3 |
| [CH2-]S(=O)(=O)C[SiH2]C(C)(C)C | C | 363.1 |

**Nc1ccc(CS(N)(=O)=O)cc1**

| ion formed | atom | deprotonation enthalpy (kcal/mol) |
| --- | --- | --- |
| [NH-]S(=O)(=O)Cc1ccc(N)cc1 | N | 344.4 |
| [NH-]c1ccc(CS(N)(=O)=O)cc1 | N | 354.6 |
| Nc1ccc([CH-]S(N)(=O)=O)cc1 | C | 358.6 |

**CNC1(S)CC1CO**

| ion formed | atom | deprotonation enthalpy (kcal/mol) |
| --- | --- | --- |
| CNC1([S-])CC1CO | S | 339.9 |
| C[N-]C1(S)CC1CO | N | 366.7 |

**C=Cc1c[nH]c2cc(CO)ccc12**

| ion formed | atom | deprotonation enthalpy (kcal/mol) |
| --- | --- | --- |
| C=Cc1c[n-]c2cc(CO)ccc12 | N | 339.6 |
| C=Cc1c[nH]c2cc(C[O-])ccc12 | O | 367.6 |